Isomers, calculated (isolated molecules, 298.15 K)

C11H16O3 (±1 kJ/mol):

isomer: ΔH relative to the lowest isomer listed (kJ/mol)
C=CC[C@@H](C=C)OC/C=C\C(=O)OC: 3
C=CC[C@@H](C=C)OC/C=C/C(=O)OC: 0

C6H8N2O2 (±0.8 kJ/mol):

COC(=O)C/C=N\CC#N: 11
COC(=O)C/C=N/CC#N: 0

C11H25NOSi (±1 kJ/mol):

CCC[Si](C)(C)[C@@H]1CCN(C)[C@H]1OC: 8
CCC[Si](C)(C)[C@@H]1CCN(C)[C@@H]1OC: 0

C17H31F2NOS (±1.3 kJ/mol):

CO[C@@H]1SCCCC[C@@H]2[C@@H]1[C@H](C(C)(C)C)CNC[C@H]2C(F)F: 19
CO[C@@H]1SCCCC[C@@H]2[C@@H]1[C@H](C(C)(C)C)CNC[C@@H]2C(F)F: 15
CO[C@@H]1SCCCC[C@H]2[C@@H]1[C@@H](C(C)(C)C)CNC[C@@H]2C(F)F: 1
CO[C@@H]1SCCCC[C@@H]2[C@H]1[C@@H](C(C)(C)C)CNC[C@H]2C(F)F: 0

C11H21N3S (±1 kJ/mol):

CC[C@@H]1NC[C@@]23NCC[C@@]2(C)CN[C@@H]3S1: 182
CC[C@@H]1NC[C@@]23NCC[C@]2(C)CN[C@@H]3S1: 8
CC[C@@H]1NC[C@@]23NCC[C@]2(C)CN[C@H]3S1: 1
CC[C@@H]1NC[C@]23NCC[C@@]2(C)CN[C@@H]3S1: 0

C11H11NO4 (±1.1 kJ/mol):

CCC(=O)/C=C(/O)c1ccc([N+](=O)[O-])cc1: 56
CCC(=O)/C=C(\O)c1ccc([N+](=O)[O-])cc1: 0

C5H11NO (±1.4 kJ/mol):

OCC[C@@H]1CCN1: 161
CC[C@@H]1N[C@H]1CO: 161
C[C@@H]1N[C@H]1CCO: 158
CCCNCC=O: 113
C/C=N/CCCO: 110
OC[C@@H]1CCCN1: 85
NC1CCOCC1: 84
CCCC(=N)OC: 77
C[C@@H]1CO[C@H](N)C1: 66
CC(C)C(=O)CN: 56
N[C@@H]1CCC[C@@H]1O: 54
CCCNC(C)=O: 0

C7H12N2O4 (±2 kJ/mol):

C=C[C@@H](OC(=O)CN(C)C)[N+](=O)[O-]: 525
CC(=O)O[C@@H]1CCC[C@@H]([N+](=O)[O-])N1: 359
CC(=O)OCN(C)C(=O)CC(N)=O: 60
CC(=O)NCN(C)C(=O)CC(=O)O: 44
CC(=O)NCNC(=O)CCC(=O)O: 4
CC[C@@H](C(=O)O)C(=O)NCC(N)=O: 0